Bond lengths and angles, computed (gas phase, atoms numbered as in the SMILES, hydrogens last):

**C[Si](C)(C)CCOc1cccc(Sc2nn[nH]n2)c1**

bond,length (Å)
C1-Si2,1.865
Si2-C3,1.869
Si2-C4,1.871
Si2-C5,1.882
C5-C6,1.516
C6-O7,1.432
O7-C8,1.354
C8:C9,1.399
C9:C10,1.383
C10:C11,1.395
C11:C12,1.388
C12-S13,1.778
S13-C14,1.748
C14:N15,1.360
N15:N16,1.308
N16:N17,1.317
N17:N18,1.322
C12:C19,1.396
C19:C8,1.392
N18:C14,1.330

angle,value (degrees)
C1-Si2-C3,109.7
C1-Si2-C4,110.3
C1-Si2-C5,108.3
C3-Si2-C4,109.7
C3-Si2-C5,109.0
C4-Si2-C5,109.8
Si2-C5-C6,114.2
C5-C6-O7,113.3
C6-O7-C8,117.5
O7-C8-C9,115.9
O7-C8-C19,124.4
C9-C8-C19,119.7
C8-C9-C10,120.2
C9-C10-C11,120.7

**C=C[C@H](OC/C=C/c1ccc(C#N)cc1)C(=C)C**

bond,length (Å)
C1=C2,1.330
C2-C3,1.500
C3-O4,1.419
O4-C5,1.420
C5-C6,1.496
C6=C7,1.337
C7-C8,1.467
C8:C9,1.400
C9:C10,1.384
C10:C11,1.398
C11-C12,1.434
C12#N13,1.158
C11:C14,1.395
C14:C15,1.387
C3-C16,1.515
C16=C17,1.334
C16-C18,1.497
C15:C8,1.398

angle,value (degrees)
C1-C2-C3,125.0
C2-C3-O4,108.6
C2-C3-C16,110.8
O4-C3-C16,111.4
C3-O4-C5,113.1
O4-C5-C6,112.1
C5-C6-C7,123.1
C6-C7-C8,125.9
C7-C8-C9,122.5
C7-C8-C15,119.0
C9-C8-C15,118.5
C8-C9-C10,120.9
C9-C10-C11,119.9
C10-C11-C12,119.9

**C=C[C@H](OC/C=C\c1ccc(C#N)cc1)C(=C)C**

bond,length (Å)
C1=C2,1.330
C2-C3,1.500
C3-O4,1.421
O4-C5,1.421
C5-C6,1.499
C6=C7,1.339
C7-C8,1.473
C8:C9,1.397
C9:C10,1.387
C10:C11,1.395
C11-C12,1.434
C12#N13,1.158
C11:C14,1.397
C14:C15,1.385
C3-C16,1.515
C16=C17,1.334
C16-C18,1.498
C15:C8,1.400

angle,value (degrees)
C1-C2-C3,124.9
C2-C3-O4,108.6
C2-C3-C16,111.1
O4-C3-C16,111.1
C3-O4-C5,112.4
O4-C5-C6,110.2
C5-C6-C7,127.4
C6-C7-C8,126.6
C7-C8-C9,122.6
C7-C8-C15,118.8
C9-C8-C15,118.6
C8-C9-C10,120.9
C9-C10-C11,119.8
C10-C11-C12,120.0

**N#Cc1ccc(NC(=S)NN)cc1**

bond,length (Å)
N1#C2,1.159
C2-C3,1.432
C3:C4,1.394
C4:C5,1.388
C5:C6,1.395
C6-N7,1.398
N7-C8,1.352
C8=S9,1.658
C8-N10,1.372
N10-N11,1.401
C6:C12,1.401
C12:C13,1.381
C13:C3,1.397

angle,value (degrees)
N1-C2-C3,179.8
C2-C3-C4,120.4
C2-C3-C13,120.1
C4-C3-C13,119.5
C3-C4-C5,121.0
C4-C5-C6,119.4
C5-C6-N7,125.0
C5-C6-C12,119.5
N7-C6-C12,115.5
C6-N7-C8,132.3
N7-C8-S9,129.3
N7-C8-N10,112.5
S9-C8-N10,118.2
C8-N10-N11,120.8

**N#C[C@H](N)C(=O)OCC(=O)O**

bond,length (Å)
N1#C2,1.155
C2-C3,1.471
C3-N4,1.443
C3-C5,1.533
C5=O6,1.198
C5-O7,1.341
O7-C8,1.417
C8-C9,1.512
C9=O10,1.198
C9-O11,1.342

angle,value (degrees)
N1-C2-C3,178.2
C2-C3-N4,110.3
C2-C3-C5,108.9
N4-C3-C5,114.5
C3-C5-O6,124.2
C3-C5-O7,110.8
O6-C5-O7,125.0
C5-O7-C8,114.4
O7-C8-C9,110.2
C8-C9-O10,125.3
C8-C9-O11,110.1
O10-C9-O11,124.6